Enthalpies of homolysis, calculated (isolated molecules, 298.15 K, some bonds left out, ±2 kJ/mol):

CC(C)N1CCC(Br)C1:

bond  radicals formed                             enthalpy of homolysis (kJ/mol)
C-H   [CH2]C(C)N1CCC(Br)C1 + hydrogen atom ([H])  425.9
C-H   CC(C)N1C[CH]C(Br)C1 + hydrogen atom ([H])   403.5
C-H   CC(C)N1CC[C](Br)C1 + hydrogen atom ([H])    401.9
C-H   C[C](C)N1CCC(Br)C1 + hydrogen atom ([H])    382.1
C-H   CC(C)N1[CH]CC(Br)C1 + hydrogen atom ([H])   379.9
C-C   methyl radical ([CH3]) + C[CH]N1CCC(Br)C1   344.7
C-N   isopropyl radical (C[CH]C) + BrC1CC[N]C1    320.5
C-Br  CC(C)N1C[CH]CC1 + bromine atom ([Br])       286.7

CC(C)N1CCC(C#N)C1:

bond  radicals formed                              enthalpy of homolysis (kJ/mol)
C-C   CC(C)N1C[CH]CC1 + [C]#N                      494.4
C-H   [CH2]C(C)N1CCC(C#N)C1 + hydrogen atom ([H])  426.2
C-H   CC(C)N1C[CH]C(C#N)C1 + hydrogen atom ([H])   412.6
C-H   C[C](C)N1CCC(C#N)C1 + hydrogen atom ([H])    385.2
C-H   CC(C)N1[CH]CC(C#N)C1 + hydrogen atom ([H])   381.8
C-H   CC(C)N1[CH]C(C#N)CC1 + hydrogen atom ([H])   381.6
C-H   CC(C)N1CC[C](C#N)C1 + hydrogen atom ([H])    372.1
C-C   methyl radical ([CH3]) + C[CH]N1CCC(C#N)C1   346.7
C-N   isopropyl radical (C[CH]C) + N#CC1CC[N]C1    325.4

CC(C)N1CCC(C(=O)O)C1:

bond  radicals formed                                 enthalpy of homolysis (kJ/mol)
C-O   CC(C)N1CCC([C]=O)C1 + hydroxyl radical ([OH])   461.0
O-H   CC(C)N1CCC(C([O])=O)C1 + hydrogen atom ([H])    459.4
C-H   [CH2]C(C)N1CCC(C(=O)O)C1 + hydrogen atom ([H])  426.9
C-H   CC(C)N1C[CH]C(C(=O)O)C1 + hydrogen atom ([H])   408.7
C-H   C[C](C)N1CCC(C(=O)O)C1 + hydrogen atom ([H])    389.8
C-H   CC(C)N1[CH]CC(C(=O)O)C1 + hydrogen atom ([H])   388.3
C-C   CC(C)N1C[CH]CC1 + O=[C]O                        382.1
C-H   CC(C)N1[CH]C(C(=O)O)CC1 + hydrogen atom ([H])   381.6
C-H   CC(C)N1CC[C](C(=O)O)C1 + hydrogen atom ([H])    378.3
C-C   methyl radical ([CH3]) + C[CH]N1CCC(C(=O)O)C1   352.0
C-N   isopropyl radical (C[CH]C) + O=C(O)C1CC[N]C1    328.6

CC(C)N1CCC(C(F)(F)F)C1:

bond  radicals formed                                   enthalpy of homolysis (kJ/mol)
C-F   CC(C)N1CCC([C](F)F)C1 + fluorine atom ([F])       535.2
C-H   [CH2]C(C)N1CCC(C(F)(F)F)C1 + hydrogen atom ([H])  426.3
C-C   CC(C)N1C[CH]CC1 + F[C](F)F                        415.2
C-H   CC(C)N1C[CH]C(C(F)(F)F)C1 + hydrogen atom ([H])   413.1
C-H   CC(C)N1CC[C](C(F)(F)F)C1 + hydrogen atom ([H])    413.1
C-H   C[C](C)N1CCC(C(F)(F)F)C1 + hydrogen atom ([H])    385.8
C-H   CC(C)N1[CH]CC(C(F)(F)F)C1 + hydrogen atom ([H])   384.0
C-H   CC(C)N1[CH]C(C(F)(F)F)CC1 + hydrogen atom ([H])   380.4
C-C   methyl radical ([CH3]) + C[CH]N1CCC(C(F)(F)F)C1   346.5
C-N   isopropyl radical (C[CH]C) + FC(F)(F)C1CC[N]C1    327.3